# Geometry, calculated (isolated molecules, Å, at the energy minimum)

27
C9H17N
H 1.5431 0.7499 0.2702
H -2.8871 0.1831 1.4539
H 3.6340 1.3509 -1.0437
H -2.8143 1.1169 -0.9597
H 1.5083 -0.1996 -2.6245
H 0.7590 -0.1991 2.1307
H -1.4262 -1.5643 0.4833
C 1.8078 0.5053 -1.8485
H -1.4898 1.2629 1.6321
H 0.3714 -1.9285 2.1465
H 3.7334 0.9318 -2.7505
C -0.0407 -0.9296 2.0214
C -2.3884 0.2474 -1.4633
C 3.3244 0.6194 -1.7910
H -1.0850 0.0413 3.7796
C 1.2296 0.0570 -0.5186
H 1.3638 1.4600 -2.1275
H -1.8813 -1.3946 3.1107
C -0.2731 -0.0549 -0.4840
C -1.2646 -0.5295 2.8721
H 1.6518 -0.9120 -0.2291
C -0.8898 -0.6512 0.7576
H 3.7831 -0.3348 -1.5281
H -2.7563 -0.6487 -0.9566
C -1.8174 0.2228 1.6443
N -0.9389 0.3539 -1.4914
H -2.7570 0.2443 -2.4858

Structure: CCC/C(=N/C)C1CCC1

27
C9H17N
H 0.3284 -0.2054 -2.2970
H 2.7041 -0.8334 3.2682
H -1.7541 3.1747 0.8142
C 2.1694 0.5597 1.5607
N -0.4634 1.5478 0.8496
H 1.1639 -2.3710 1.2830
C -1.0122 -0.3768 -0.6210
H 3.3727 -1.2674 1.6846
C 2.5314 -0.8008 2.1952
H -2.0705 -0.2211 -0.4075
H -1.4080 -1.9210 -2.8987
C -0.7290 -0.0337 -2.0857
C 1.1897 -1.3533 1.6677
H -0.9055 1.0313 -2.2477
C 1.1775 -0.1792 0.6470
H 2.9606 1.1354 1.0865
H -1.3748 -0.6099 -4.0764
H -2.5370 1.6399 1.1694
H -2.6466 -0.6702 -2.8581
C -0.1511 0.4309 0.3214
C -1.7704 2.1193 0.5569
H 1.6226 1.1982 2.2507
H -0.8064 -1.4383 -0.4608
H 1.6660 -0.5057 -0.2757
H 0.3939 -1.2205 2.4008
H -2.0645 2.0249 -0.4905
C -1.5870 -0.8544 -3.0368

Structure: CCC/C(=N\C)C1CCC1

21
C7H11NO2
C -0.1087 1.0817 0.5885
C -0.9821 1.3265 -1.7704
C 1.1012 -1.9113 2.1680
C -0.9870 -0.8503 -0.4426
C 0.9519 -0.0432 0.5035
H -0.5354 1.1205 1.5894
C -1.1903 0.6586 -0.4219
H 1.6339 0.0753 2.5838
H 1.3314 -2.2693 3.1603
H 0.7430 -2.6222 1.4373
O -1.6868 2.2467 -2.1422
N 0.0623 0.8583 -2.5019
H 0.3091 2.0592 0.3588
H 0.5755 0.0478 -2.2000
H -1.4550 -1.3067 0.4342
C 1.2623 -0.6303 1.8481
H 0.2100 1.2503 -3.4134
H -2.1853 0.9427 -0.0906
O 0.4275 -1.0222 -0.3989
H 1.8736 0.3293 0.0520
H -1.3509 -1.3413 -1.3421

Structure: C=C[C@@H]1C[C@@H](C(N)=O)CO1

22
C5H12N4O
N 1.4190 -0.5344 -0.1970
H 1.5200 0.4750 -0.2804
C 1.2026 -1.0757 -1.5322
H -2.2620 1.0525 0.1448
H -1.7481 -1.2362 -0.5991
N -1.0769 1.7808 -1.3622
C -0.9249 -0.5270 -0.7036
C 0.7378 -0.4396 2.7416
H -0.0964 0.9248 1.4735
C 0.1178 -0.7909 0.4337
H 0.5671 -1.4851 2.9951
H 0.0900 -1.8578 0.6681
N -0.1770 -0.7555 -1.9415
O -1.7217 2.9923 -1.0753
N -0.1508 -0.0721 1.6436
H -0.1686 0.1083 -2.4671
H 1.9209 -0.6847 -2.2479
H 1.7972 -0.3149 2.5061
C -1.4991 0.8511 -0.6020
H 0.4912 0.1614 3.6138
H 1.3182 -2.1586 -1.4775
H -1.3565 3.5863 -1.7345

Structure: CN[C@@H]1NCN[C@@H]1/C=N/O

22
C5H12N4O
C -0.5438 -0.1986 0.2419
H 0.9822 1.0451 1.1661
C -2.1790 -1.0699 1.7969
H 1.7015 -2.3160 -0.7669
H -2.4026 -1.1606 2.8572
N 1.1863 1.8100 -1.9017
C 0.6159 1.8131 -0.7655
N 1.8254 -0.2713 -0.2409
H 1.3474 -1.9348 0.9301
N -0.8906 -0.4128 1.6305
H -1.3632 0.2588 -0.3301
C 0.7731 0.6560 0.1658
H 1.3849 2.8615 -3.4266
C 1.2307 -1.6003 -0.0984
O 0.8709 2.9685 -2.6234
H -0.0139 2.6495 -0.4701
H -2.1212 -2.0662 1.3677
N -0.2032 -1.4749 -0.3686
H -0.3423 -1.3990 -1.3695
H -0.8872 0.4745 2.1158
H 2.0312 -0.0992 -1.2180
H -3.0024 -0.5334 1.3075

Structure: CN[C@@H]1NCN[C@H]1/C=N/O